Conformers, computed (gas phase, atoms numbered as in the SMILES, hydrogens last, ±0.4 kJ/mol)

**CC(C)[C@@H]1CN([C@@H](N)NC(=O)C2CNCNC2)C[C@H]2[C@H]1C[C@]2(N)O**

conformer: shape | ΔE (kJ/mol)
1: C1-C2-C4-C5 176°; C5-N6-C7-N8 -51°; N6-C7-N8-H36 -173°; N6-C7-N9-C10 170°; C7-N9-C10-O11 10°; C2 on C4 equatorial; C7 on N6 equatorial; C22 on C19 equatorial; C21 on C20 equatorial; C10 on C12 equatorial | 0.0
2: C1-C2-C4-C5 69°; C5-N6-C7-N8 -60°; N6-C7-N8-H36 -169°; N6-C7-N9-C10 94°; C7-N9-C10-O11 0°; C2 on C4 equatorial; C7 on N6 axial; C22 on C19 equatorial; C21 on C20 equatorial; C10 on C12 equatorial | 2.5
3: C1-C2-C4-C5 -169°; C5-N6-C7-N8 62°; N6-C7-N8-H36 58°; N6-C7-N9-C10 102°; C7-N9-C10-O11 3°; C2 on C4 equatorial; C7 on N6 equatorial; C22 on C19 equatorial; C21 on C20 equatorial; C10 on C12 equatorial | 4.6
4: C1-C2-C4-C5 66°; C5-N6-C7-N8 174°; N6-C7-N8-H36 170°; N6-C7-N9-C10 105°; C7-N9-C10-O11 8°; C2 on C4 equatorial; C7 on N6 axial; C22 on C19 equatorial; C21 on C20 equatorial; C10 on C12 equatorial | 12.0

**CC(C)[C@@H]1CN[C@@H]([C@@H](C)n2ncnn2)C[C@@H]1CSc1nnc[nH]1**

1: C1-C2-C4-C5 -179°; N6-C7-C8-C9 70°; C7-C8-N10-N11 85°; C15-C16-C17-S18 31°; C16-C17-S18-C19 55°; C2 on C4 equatorial; C8 on C7 equatorial; C17 on C16 axial; hydrogen bond N23-H···N13 2.17 Å | 0.0
2: C1-C2-C4-C5 175°; N6-C7-C8-C9 173°; C7-C8-N10-N11 142°; C15-C16-C17-S18 62°; C16-C17-S18-C19 -93°; C2 on C4 equatorial; C8 on C7 equatorial; C17 on C16 axial | 15.9
3: C1-C2-C4-C5 -67°; N6-C7-C8-C9 71°; C7-C8-N10-N11 -174°; C15-C16-C17-S18 96°; C16-C17-S18-C19 -51°; C2 on C4 equatorial; C8 on C7 equatorial; C17 on C16 axial | 17.3
4: C1-C2-C4-C5 -91°; N6-C7-C8-C9 -178°; C7-C8-N10-N11 128°; C15-C16-C17-S18 64°; C16-C17-S18-C19 76°; C2 on C4 equatorial; C8 on C7 equatorial; C17 on C16 axial | 21.3
5: C1-C2-C4-C5 177°; N6-C7-C8-C9 -176°; C7-C8-N10-N11 147°; C15-C16-C17-S18 53°; C16-C17-S18-C19 75°; C2 on C4 equatorial; C8 on C7 equatorial; C17 on C16 axial | 23.1

**CC(C)[C@@H]1CN[C@H]([C@@H](C)n2ncnn2)C[C@@H]1CSc1nnc[nH]1**

1: C1-C2-C4-C5 -56°; N6-C7-C8-C9 -47°; C7-C8-N10-N11 121°; C15-C16-C17-S18 174°; C16-C17-S18-C19 -75°; C2 on C4 axial; C8 on C7 equatorial; C17 on C16 equatorial; hydrogen bond N6-H···N14 2.27 Å | 0.0
2: C1-C2-C4-C5 -85°; N6-C7-C8-C9 -47°; C7-C8-N10-N11 128°; C15-C16-C17-S18 167°; C16-C17-S18-C19 104°; C2 on C4 axial; C8 on C7 equatorial; C17 on C16 equatorial; hydrogen bond N6-H···N14 2.27 Å | 7.8
3: C1-C2-C4-C5 -59°; N6-C7-C8-C9 62°; C7-C8-N10-N11 109°; C15-C16-C17-S18 172°; C16-C17-S18-C19 179°; C2 on C4 axial; C8 on C7 equatorial; C17 on C16 equatorial | 9.2
4: C1-C2-C4-C5 -56°; N6-C7-C8-C9 61°; C7-C8-N10-N11 97°; C15-C16-C17-S18 67°; C16-C17-S18-C19 -86°; C2 on C4 axial; C8 on C7 equatorial; C17 on C16 equatorial | 11.7
5: C1-C2-C4-C5 81°; N6-C7-C8-C9 65°; C7-C8-N10-N11 108°; C15-C16-C17-S18 170°; C16-C17-S18-C19 -73°; C2 on C4 axial; C8 on C7 equatorial; C17 on C16 equatorial | 16.2

**CC(C)[C@@H]1CN[C@@H](C[C@H](O)Cl)C1**

1: C1-C2-C4-C5 -55°; N6-C7-C8-C9 -64°; C7-C8-C9-O10 56°; C8-C9-O10-H28 -38°; hydrogen bond O10-H···N6 1.90 Å | 0.0
2: C1-C2-C4-C5 -168°; N6-C7-C8-C9 -64°; C7-C8-C9-O10 56°; C8-C9-O10-H28 -37°; hydrogen bond O10-H···N6 1.90 Å | 3.1
3: C1-C2-C4-C5 -62°; N6-C7-C8-C9 -64°; C7-C8-C9-O10 56°; C8-C9-O10-H28 -37°; hydrogen bond O10-H···N6 1.90 Å | 3.2
4: C1-C2-C4-C5 58°; N6-C7-C8-C9 68°; C7-C8-C9-O10 -43°; C8-C9-O10-H28 -3°; hydrogen bond O10-H···N6 1.84 Å | 14.3
5: C1-C2-C4-C5 -54°; N6-C7-C8-C9 -62°; C7-C8-C9-O10 -67°; C8-C9-O10-H28 173° | 17.0